## Calculated interaction energies (isolated molecules, molecules kept rigid in the shapes that they have in contact, zero with the same shapes far apart, ±0.4 kJ/mol)

### N#CCC(=O)S and fluoroform (FC(F)F), C···C

distance (Å)  energy (kJ/mol)
2.88          -7.1
3.08          -15.5
3.28          -17.4
3.48          -16.5
3.68          -14.4
3.98          -11.2
4.28          -8.5
4.78          -5.4
5.28          -3.6
6.28          -1.7
7.28          -1.0
9.28          -0.4

### CCCC(F)F and toluene (Cc1ccccc1), C···C

distance (Å)  energy (kJ/mol)
3.13          -9.2
3.33          -17.8
3.53          -19.7
3.73          -18.6
3.93          -16.3
4.23          -12.6
4.53          -9.5
5.03          -5.8
5.53          -3.7
6.53          -1.7
7.53          -0.9
9.53          -0.3

### C=C(C)[P@@H]C and acetonitrile (CC#N), P···C

distance (Å)  energy (kJ/mol)
3.11          -11.3
3.31          -17.1
3.51          -18.4
3.71          -17.5
3.91          -15.7
4.21          -12.6
4.51          -9.8
5.01          -6.3
5.51          -4.1
6.51          -2.0
7.51          -1.1
9.51          -0.4

### N#CC#CCF and acetaldehyde (CC=O), C···O

distance (Å)  energy (kJ/mol)
2.53          -11.3
2.73          -20.9
2.93          -23.1
3.13          -21.9
3.33          -19.6
3.63          -15.9
3.93          -12.7
4.43          -8.9
4.93          -6.4
5.93          -3.7
6.93          -2.4
8.93          -1.2

### naphthalene (c1ccc2ccccc2c1) and cyclopentadiene (C1=CCC=C1), C···C

distance (Å)  energy (kJ/mol)
3.10          -6.2
3.30          -14.8
3.50          -16.7
3.70          -15.7
3.90          -13.5
4.20          -10.0
4.50          -7.1
5.00          -3.7
5.50          -1.9
6.50          -0.7
7.50          -0.2
9.50          0.0

### CO/C(C)=N/O and furan (c1ccoc1), N···C

distance (Å)  energy (kJ/mol)
2.79          -7.2
2.99          -16.0
3.19          -18.0
3.39          -17.0
3.59          -14.7
3.89          -10.9
4.19          -7.8
4.69          -4.2
5.19          -2.3
6.19          -0.7
7.19          -0.3
9.19          -0.1